# Geometry (calculated, isolated molecules, Å, at the energy minimum)

## NC(=O)CNC(=O)NCBr, C4H8BrN3O2

Rotational constants (GHz): 1.427, 0.484, 0.402

18
C4H8BrN3O2
N -0.7021 2.1473 -1.3290
N -0.0579 -0.0002 0.7014
H 0.9270 -0.0777 0.9020
O 0.4010 3.3274 0.2655
H 1.0043 -2.2701 1.4595
H -0.3767 1.6454 1.9201
O -1.5656 -0.5809 -0.9095
H -0.1552 -2.5356 -1.2214
C 1.1423 -2.4935 0.4088
N 0.0618 -2.0558 -0.3653
H -0.4116 2.7824 -2.0493
Br 2.8896 -1.6224 -0.0317
C -0.5777 -0.8369 -0.2365
C -0.2640 2.3648 -0.0695
H -1.2103 1.3044 -1.5491
H -1.7553 1.1552 0.9142
H 1.3265 -3.5472 0.2515
C -0.6763 1.2933 0.9384

## O=C(O)CC(=O)O/N=C/CO, C5H7NO5

Rotational constants (GHz): 1.520, 0.859, 0.623

18
C5H7NO5
C 1.1749 -1.4345 -0.4635
H 2.1873 -1.4719 -0.8558
H -0.3859 1.0584 1.9588
C 1.1194 1.8071 0.6199
H 0.1259 -2.8075 -1.6596
H -1.2255 -1.5751 0.0878
O -2.2400 0.5795 0.2711
O -1.0876 1.9378 -1.0883
O 1.6416 0.6595 0.0831
C -0.3073 1.7484 1.1238
H -1.7816 1.6476 -1.6939
C 0.2743 -2.6218 -0.5880
O 1.8237 2.7678 0.6855
H 0.7885 -3.4959 -0.1858
N 0.7006 -0.3870 0.0721
H -0.5454 2.7566 1.4568
C -1.3178 1.3282 0.0878
O -0.9451 -2.4972 0.0880

## C=C/C=C(/C(=O)COC)[C@H]1CO1, C9H12O3

Rotational constants (GHz): 1.046, 0.754, 0.527

24
C9H12O3
C 0.4993 0.6397 -1.3643
O 0.0406 -2.8794 -0.1591
H 2.4900 2.7215 0.2549
H -1.8798 -2.1528 0.7738
O 0.4487 2.3877 0.3863
H -3.5708 -1.3806 2.3724
H 2.0237 1.0807 0.7560
H 1.0210 2.6734 -1.5853
C -1.1634 -0.1517 0.2765
H -3.0610 0.3705 2.0679
C -0.2147 -0.4358 -0.6419
H 1.8100 2.4416 1.8762
H -0.1100 -2.0576 -2.1048
C 1.7668 2.1410 0.8341
C 1.3538 -2.4620 -0.5436
C -2.0099 -1.1003 0.9740
C -2.9323 -0.6823 1.8524
C 0.3022 2.1081 -0.9856
H -1.3225 0.8898 0.5284
C 0.1688 -1.8025 -1.0886
H 1.9142 -1.9649 0.2381
H -0.7068 2.4160 -1.2616
O 1.2332 0.3657 -2.2988
H 1.8988 -3.1658 -1.1574